## Calculated effects of one substituent (isolated molecules, 298.15 K, machine-learned potential, ±0.5 kcal/mol)

### Bond dissociation enthalpy

substituent: molecule | product | bond dissociation enthalpy (kcal/mol)
- phenyl: O=C(NCS)NCc1ccccc1 | [NH]C(=O)NCc1ccccc1 + [CH2]S | 85.4
- acetamido: CC(=O)NCNC(=O)NCS | CC(=O)NCNC([NH])=O + [CH2]S | 86.8
- cyano: N#CCNC(=O)NCS | N#CCNC([NH])=O + [CH2]S | 86.9
- chloro: O=C(NCS)NCCl | [NH]C(=O)NCCl + [CH2]S | 87.1
- fluoro: O=C(NCF)NCS | [NH]C(=O)NCF + [CH2]S | 87.3

substituent: molecule | product | bond dissociation enthalpy (kcal/mol)
- amino: NC(=O)c1cc(N)n[nH]1 | NC(=O)C1=CC(N)=N[N]1 + [H] | 91.2
- hydroxy: NC(=O)c1cc(O)n[nH]1 | NC(=O)C1=CC(O)=N[N]1 + [H] | 98.0
- ethyl: CCc1cc(C(N)=O)[nH]n1 | CCC1=N[N]C(C(N)=O)=C1 + [H] | 104.4
- bromo: NC(=O)c1cc(Br)n[nH]1 | NC(=O)C1=CC(Br)=N[N]1 + [H] | 104.5
- methoxycarbonyl: COC(=O)c1cc(C(N)=O)[nH]n1 | COC(=O)C1=N[N]C(C(N)=O)=C1 + [H] | 111.2

### Proton affinity

substituent: molecule | product | proton affinity (kcal/mol)
- cyano: N#Cc1cccc(-c2ccccc2)n1 | N#Cc1cccc(-c2ccccc2)[nH+]1 | 216.2
- H: 2-phenylpyridine, c1ccc(-c2ccccn2)cc1 | c1ccc(-c2cccc[nH+]2)cc1 | 228.6
- vinyl: C=Cc1cccc(-c2ccccc2)n1 | C=Cc1cccc(-c2ccccc2)[nH+]1 | 230.7
- amino: Nc1cccc(-c2ccccc2)n1 | Nc1cccc(-c2ccccc2)[nH+]1 | 231.2
- hydroxymethyl: OCc1cccc(-c2ccccc2)n1 | OCc1cccc(-c2ccccc2)[nH+]1 | 232.8